Vibrations of NN[C@]1(C(F)(F)F)C[C@H](Sc2onc3ncnnc23)C[C@@H]1C=O, C11H11F3N6O2S, calculated (isolated molecules, harmonic)

Harmonic vibrations (cm^-1): 16, 22, 31, 62, 69, 76, 118, 136, 149, 169, 186, 210, 215, 216, 248, 272, 302, 306, 325, 357, 374, 395, 411, 432, 452, 469, 492, 514, 545, 572, 575, 587, 596, 656, 697, 704, 734, 742, 749, 790, 813, 821, 865, 875, 921, 953, 962, 975, 982, 999, 1006, 1026, 1029, 1070, 1081, 1104, 1121, 1142, 1182, 1188, 1211, 1220, 1237, 1264, 1265, 1279, 1312, 1318, 1332, 1334, 1338, 1358, 1385, 1396, 1403, 1428, 1480, 1489, 1496, 1524, 1525, 1546, 1580, 1670, 1760, 2970, 3069, 3076, 3092, 3095, 3135, 3153, 3208, 3470, 3504, 3584
Zero-point energy: 151.0 kcal/mol
Entropy at 298.15 K (vibrations below 60 cm^-1 counted as 60): 610.3 J/(mol K)
Rotational constants (GHz): 0.449, 0.150, 0.126